**Conformers (calculated, gas phase, atoms numbered as in the SMILES, hydrogens last, from a machine-learned potential, ±0.1 kcal/mol)**

**COC(=O)c1c(Br)n[nH]c1C=O**

conformer: shape | energy above the lowest (kcal/mol)
- 1: C1-O2-C3-O4 0°; O2-C3-C5-C6 0°; N9-C10-C11-O12 1° | 0.00
- 2: C1-O2-C3-O4 0°; O2-C3-C5-C6 -180°; N9-C10-C11-O12 0° | 0.84
- 3: C1-O2-C3-O4 5°; O2-C3-C5-C6 -138°; N9-C10-C11-O12 -166° | 7.16
- 4: C1-O2-C3-O4 1°; O2-C3-C5-C6 49°; N9-C10-C11-O12 -166° | 7.82

17
COC(=O)c1c(Br)n[nH]c1C=O conformer 1, 0.00 kcal/mol
C 0.7887 0.0198 -3.0858
O 0.0212 0.3852 -1.9309
C 0.4339 -0.1704 -0.7935
O 1.3775 -0.9225 -0.7106
C -0.3843 0.2277 0.3611
C -1.5116 1.0735 0.4871
Br -2.4152 2.0426 -0.8172
N -1.9420 1.1461 1.7407
N -1.1053 0.3565 2.4232
C -0.1600 -0.2159 1.6610
C 0.8334 -1.1116 2.2792
O 0.7923 -1.3393 3.4700
H 0.3237 0.5417 -3.9132
H 0.7516 -1.0554 -3.2355
H 1.8224 0.3306 -2.9632
H -1.2122 0.2315 3.4163
H 1.5858 -1.5400 1.6114

17
COC(=O)c1c(Br)n[nH]c1C=O conformer 2, 0.84 kcal/mol
C 0.5374 -1.7716 2.2871
O 0.4283 -1.0340 1.0614
C -0.4269 0.0053 1.1216
O -1.0449 0.3016 2.1095
C -0.5012 0.7140 -0.1634
C -1.2818 1.8509 -0.4740
Br -2.4358 2.7964 0.6290
N -1.1183 2.2414 -1.7317
N -0.2397 1.3677 -2.2348
C 0.1657 0.4361 -1.3547
C 1.1356 -0.5798 -1.7979
O 1.5604 -0.5672 -2.9338
H 0.9045 -1.1277 3.0813
H -0.4314 -2.1729 2.5703
H 1.2406 -2.5702 2.0826
H 0.0651 1.4369 -3.1916
H 1.4425 -1.3269 -1.0609

17
COC(=O)c1c(Br)n[nH]c1C=O conformer 3, 7.16 kcal/mol
C 0.4005 2.9282 0.2269
O 0.4971 1.4987 0.2538
C -0.1231 0.8865 -0.7562
O -0.6570 1.4488 -1.6768
C -0.0496 -0.5831 -0.6189
C 0.2009 -1.5169 -1.6423
Br 0.5290 -1.1682 -3.4355
N 0.2282 -2.7674 -1.1943
N -0.0084 -2.6449 0.1153
C -0.1870 -1.3647 0.5200
C -0.5360 -1.0840 1.9186
O -0.9444 -0.0254 2.3261
H 0.9107 3.2670 1.1203
H 0.8790 3.3210 -0.6661
H -0.6427 3.2312 0.2400
H -0.0830 -3.4777 0.6732
H -0.4143 -1.9492 2.5961

17
COC(=O)c1c(Br)n[nH]c1C=O conformer 4, 7.82 kcal/mol
C -1.5292 1.2330 2.4589
O -1.1925 0.2815 1.4399
C -0.3490 0.7491 0.5144
O 0.1253 1.8535 0.5163
C -0.0905 -0.2648 -0.5329
C -1.0095 -1.0402 -1.2659
Br -2.8597 -1.0782 -1.0968
N -0.4220 -1.7724 -2.2060
N 0.8749 -1.4742 -2.0813
C 1.1355 -0.5816 -1.0974
C 2.5184 -0.1992 -0.7829
O 2.8484 0.3856 0.2177
H -0.6345 1.5394 2.9937
H -2.2178 0.7182 3.1179
H -1.9980 2.1065 2.0141
H 1.5390 -1.9465 -2.6696
H 3.2614 -0.5099 -1.5402

**CP(C)C1(NC(=O)N[C@H]2CSc3ncoc32)CC1**

- 1: C1-P2-C4-N5 -51°; P2-C4-N5-C6 -85°; C4-N5-C6-O7 168°; N5-C6-N8-C9 167°; C6-N8-C9-C10 156° | 0.00
- 2: C1-P2-C4-N5 -57°; P2-C4-N5-C6 -81°; C4-N5-C6-O7 165°; N5-C6-N8-C9 -171°; C6-N8-C9-C10 78° | 0.08
- 3: C1-P2-C4-N5 -169°; P2-C4-N5-C6 -82°; C4-N5-C6-O7 169°; N5-C6-N8-C9 -165°; C6-N8-C9-C10 72° | 2.59
- 4: C1-P2-C4-N5 -72°; P2-C4-N5-C6 -77°; C4-N5-C6-O7 -178°; N5-C6-N8-C9 173°; C6-N8-C9-C10 80° | 2.63
- 5: C1-P2-C4-N5 60°; P2-C4-N5-C6 90°; C4-N5-C6-O7 3°; N5-C6-N8-C9 23°; C6-N8-C9-C10 -72° | 2.89

**CC(=O)O[C@](N)(C#N)CCN**

- 1: C1-C2-O4-C5 -177°; C2-O4-C5-N6 175°; O4-C5-N6-H15 -55°; O4-C5-C9-C10 -49°; C5-C9-C10-N11 -65°; hydrogen bond N6-H···N11 2.13 Å | 0.00
- 2: C1-C2-O4-C5 179°; C2-O4-C5-N6 60°; O4-C5-N6-H15 62°; O4-C5-C9-C10 173°; C5-C9-C10-N11 74°; hydrogen bond N6-H···O3 2.22 Å | 0.50
- 3: C1-C2-O4-C5 180°; C2-O4-C5-N6 -57°; O4-C5-N6-H15 66°; O4-C5-C9-C10 169°; C5-C9-C10-N11 76°; hydrogen bond N6-H···O3 2.25 Å | 0.54
- 4: C1-C2-O4-C5 179°; C2-O4-C5-N6 60°; O4-C5-N6-H15 -60°; O4-C5-C9-C10 173°; C5-C9-C10-N11 -179°; hydrogen bond N6-H···O3 2.23 Å | 0.54
- 5: C1-C2-O4-C5 -178°; C2-O4-C5-N6 173°; O4-C5-N6-H15 166°; O4-C5-C9-C10 174°; C5-C9-C10-N11 67°; hydrogen bond N6-H···N11 2.09 Å | 0.83

**CCB(C)C**

conformer: shape; energy above the lowest (kcal/mol)
- 1: C1-C2-B3-C4 179°; 0.00
- 2: C1-C2-B3-C4 -179°; 0.68
- 3: C1-C2-B3-C4 -115°; 0.87
- 4: C1-C2-B3-C4 -114°; 1.51

16
CCB(C)C conformer 1, 0.00 kcal/mol
C 0.8182 1.1736 1.5171
C 0.0372 1.1256 0.2076
B -0.2420 -0.2769 -0.4446
C -1.0557 -0.3529 -1.7845
C 0.2788 -1.5947 0.2305
H 0.9478 2.1939 1.8763
H 1.8106 0.7378 1.4011
H 0.3099 0.6118 2.3008
H 0.5379 1.7338 -0.5570
H -0.9351 1.6212 0.3247
H -1.3770 0.6072 -2.1863
H -0.4648 -0.8679 -2.5478
H -1.9404 -0.9807 -1.6404
H 1.3617 -1.5420 0.3761
H 0.0476 -2.5088 -0.3134
H -0.1347 -1.6810 1.2400

16
CCB(C)C conformer 2, 0.68 kcal/mol
C 1.8076 0.5675 0.9211
C 1.1136 -0.1568 -0.2288
B -0.4610 -0.1622 -0.2569
C -1.1726 -0.9225 -1.4376
C -1.3409 0.5544 0.8253
H 2.8927 0.5099 0.8408
H 1.5350 1.6226 0.9440
H 1.5256 0.1409 1.8836
H 1.4498 0.2539 -1.1890
H 1.4436 -1.2021 -0.2698
H -2.2609 -0.8965 -1.4023
H -0.8575 -1.9694 -1.4596
H -0.8548 -0.5061 -2.3978
H -2.0220 -0.1748 1.2749
H -1.9957 1.2784 0.3300
H -0.8025 1.0629 1.6219

16
CCB(C)C conformer 3, 0.87 kcal/mol
C -1.9678 0.3487 -0.0851
C -0.8194 -0.0103 0.8729
B 0.5490 -0.0996 0.1005
C 1.2934 -1.4767 -0.0045
C 1.1548 1.1764 -0.5833
H -2.9145 0.4368 0.4456
H -1.7789 1.2966 -0.5885
H -2.0936 -0.4128 -0.8557
H -0.7457 0.7810 1.6267
H -1.0604 -0.9339 1.4029
H 2.2252 -1.4644 -0.5675
H 0.6256 -2.2184 -0.4540
H 1.4987 -1.8563 1.0009
H 1.2737 1.0018 -1.6570
H 2.1710 1.3348 -0.2094
H 0.5890 2.0963 -0.4445

16
CCB(C)C conformer 4, 1.51 kcal/mol
C -1.8757 0.0452 -0.7322
C -0.9952 -0.6392 0.3287
B 0.4794 -0.0969 0.2578
C 1.6897 -1.0088 -0.1586
C 0.7664 1.4155 0.5840
H -2.9022 -0.3145 -0.6844
H -1.5072 -0.1501 -1.7398
H -1.8936 1.1254 -0.5924
H -1.0516 -1.7217 0.2049
H -1.4111 -0.4047 1.3149
H 1.4291 -2.0416 -0.3828
H 2.2037 -0.5866 -1.0270
H 2.4392 -1.0119 0.6387
H -0.1056 1.9933 0.8871
H 1.2204 1.9121 -0.2783
H 1.5143 1.4846 1.3793